Acidities of N#CCOCC=O, calculated (gas phase, 298.15 K, ±1.8 kJ/mol)

ion formed,atom,deprotonation enthalpy (kJ/mol)
N#CCO[CH-]C=O,C,1461.9
N#C[CH-]OCC=O,C,1522.2